**Computed acidities (gas phase, 298.15 K, machine-learned potential, ±0.7 kcal/mol)**

**CC(OB(O)c1cnn[nH]1)(B(O)O)C1CNCc2[nH]nnc21**

ion formed: atom, deprotonation enthalpy (kcal/mol)
CC(OB(O)c1cnn[nH]1)(B(O)O)C1CNCc2[n-]nnc21: N, 320.2
CC(OB([O-])c1cnn[nH]1)(B(O)O)C1CNCc2[nH]nnc21: O, 324.8
CC(OB(O)c1cnn[n-]1)(B(O)O)C1CNCc2[nH]nnc21: N, 336.3
CC(OB(O)c1cnn[nH]1)(B([O-])O)C1CNCc2[nH]nnc21: O, 347.7
CC(OB(O)c1cnn[nH]1)(B(O)O)C1C[N-]Cc2[nH]nnc21: N, 368.5

**CC(OC(=O)C1CCNC(B(O)O)C1)c1ncsn1**

CC(OC(=O)C1CCNC(B([O-])O)C1)c1ncsn1: O, 353.3
CC(OC(=O)[C-]1CCNC(B(O)O)C1)c1ncsn1: C, 364.9
CC(OC(=O)C1CC[N-]C(B(O)O)C1)c1ncsn1: N, 373.8

**CC(OC1(CO)CCCNC1)[Si](C)(C)C**

CC(OC1(C[O-])CCCNC1)[Si](C)(C)C: O, 364.0
CC(OC1(CO)CCC[N-]C1)[Si](C)(C)C: N, 382.4

**CC(OC1CCCS1)S(C)(=O)=O**

[CH2-]S(=O)(=O)C(C)OC1CCCS1: C, 364.2
C[C-](OC1CCCS1)S(C)(=O)=O: C, 368.0

**CC(OCNC(=O)NC1CN1)Oc1nc(CNN)no1**

CC(OC[N-]C(=O)NC1CN1)Oc1nc(CNN)no1: N, 343.3
CC(OCNC(=O)[N-]C1CN1)Oc1nc(CNN)no1: N, 347.6